Relaxed molecules: calculated positions (Å); atoms in the order of the SMILES, hydrogens last

25
C10H14O
C -0.234 -4.514 0.272
C -0.348 -3.091 0.580
C -0.444 -1.916 0.842
C -0.579 -0.495 1.114
C -1.985 0.114 1.352
C -1.508 1.375 0.599
C -0.413 0.510 -0.056
C 0.957 1.090 -0.304
C 0.980 2.122 -1.411
C 2.308 2.785 -1.682
O -0.013 2.397 -2.048
H -1.011 -4.822 -0.425
H -0.334 -5.113 1.176
H 0.733 -4.737 -0.177
H 0.083 -0.205 1.933
H -2.316 0.215 2.381
H -2.733 -0.431 0.779
H -2.205 1.880 -0.061
H -1.070 2.101 1.286
H -0.803 0.061 -0.969
H 1.349 1.557 0.605
H 1.671 0.301 -0.566
H 2.664 3.285 -0.783
H 2.204 3.502 -2.490
H 3.050 2.032 -1.948

Bonds of each atom but hydrogen, with their lengths:
C1: C2 1.460, H12 1.088, H13 1.089, H14 1.089
C2: C1 1.460, C3 1.208
C3: C2 1.208, C4 1.453
C4: C3 1.453, C5 1.551, C7 1.551, H15 1.092
C5: C4 1.551, C6 1.544, H16 1.086, H17 1.089
C6: C5 1.544, C7 1.542, H18 1.085, H19 1.091
C7: C4 1.551, C6 1.542, C8 1.508, H20 1.090
C8: C7 1.508, C9 1.514, H21 1.095, H22 1.096
C9: C8 1.514, C10 1.509, O11 1.211
C10: C9 1.509, H23 1.089, H24 1.085, H25 1.090
O11: C9 1.211

Double bond: C9=O11
Triple bond: C2#C3

SMILES: CC#C[C@@H]1CC[C@H]1CC(C)=O

6
C2HNO2
N 0.232 1.750 -1.259
C -0.062 0.818 -0.633
C -0.510 -0.303 0.099
O 0.302 -0.994 0.825
O 1.568 -0.621 0.866
H -1.529 -0.650 0.101

Bonds of each atom but hydrogen, with their lengths:
N1: C2 1.161
C2: N1 1.161, C3 1.412
C3: C2 1.412, O4 1.290, H6 1.076
O4: C3 1.290, O5 1.320
O5: O4 1.320

Double bond: C3=O4
Triple bond: N1#C2

SMILES: N#C/C=[O+]\[O-]

9
C3H4O2
C -0.393 1.351 0.799
C 0.167 0.628 -0.187
C 0.068 -0.794 -0.211
O 0.624 -1.423 -1.177
O 0.519 -2.765 -1.177
H -0.316 2.426 0.815
H -0.937 0.873 1.602
H 0.712 1.097 -0.994
H -0.445 -1.393 0.531

Bonds of each atom but hydrogen, with their lengths:
C1: C2 1.345, H6 1.078, H7 1.081
C2: C1 1.345, C3 1.426, H8 1.081
C3: C2 1.426, O4 1.280, H9 1.083
O4: C3 1.280, O5 1.346
O5: O4 1.346

Double bonds: C1=C2, C3=O4

SMILES: C=C/C=[O+]/[O-]

25
C10H11NO2S
C -0.374 3.576 1.766
S 0.387 2.155 0.962
C -0.382 0.791 1.765
C -0.943 1.018 3.139
C -0.450 -0.433 1.201
C 0.004 -0.875 -0.117
C -0.702 -1.918 -0.736
C -0.353 -2.380 -1.993
C 0.733 -1.798 -2.632
N 1.112 -2.276 -3.964
O 2.083 -1.759 -4.498
O 0.433 -3.162 -4.464
C 1.477 -0.791 -2.043
C 1.110 -0.335 -0.784
H 0.065 4.441 1.275
H -1.449 3.591 1.610
H -0.141 3.618 2.826
H -1.759 1.739 3.126
H -1.321 0.082 3.543
H -0.175 1.401 3.813
H -0.950 -1.194 1.789
H -1.546 -2.360 -0.223
H -0.900 -3.172 -2.481
H 2.329 -0.382 -2.563
H 1.712 0.426 -0.313

Bonds of each atom but hydrogen, with their lengths:
C1: S2 1.801, H15 1.087, H16 1.086, H17 1.086
S2: C1 1.801, C3 1.760
C3: S2 1.760, C4 1.501, C5 1.349
C4: C3 1.501, H18 1.089, H19 1.087, H20 1.091
C5: C3 1.349, C6 1.462, H21 1.084
C6: C5 1.462, C7 1.403, C14 1.400
C7: C6 1.403, C8 1.384, H22 1.082
C8: C7 1.384, C9 1.388, H23 1.079
C9: C8 1.388, N10 1.465, C13 1.384
N10: C9 1.465, O11 1.223, O12 1.223
O11: N10 1.223
O12: N10 1.223
C13: C9 1.384, C14 1.388, H24 1.079
C14: C6 1.400, C13 1.388, H25 1.079

Double bonds: C3=C5, N10=O11
Aromatic bonds: C6:C7, C6:C14, C7:C8, C8:C9, C9:C13, C13:C14

SMILES: CS/C(C)=C\c1ccc([N+](=O)[O-])cc1